Tautomers, calculated (gas phase, 298.15 K, ±0.5 kcal/mol):

tautomer A	tautomer B	ΔH (A to B) (kcal/mol)	ΔG (A to B) (kcal/mol)
CC(C)(C)COC(O)=CS(C)(=O)=O	CC(C)(C)COC(=O)CS(C)(=O)=O	-15.2	-15.7
N#CCNC(O)=CN	N#CCNC(=O)CN	-24.5	-24.5
N#CCN=C(O)CN	N#CCNC(=O)CN	-11.8	-12.3
N#CCNC(O)C=N	N#CCNC(=O)CN	-22.8	-23.4
CC(O)=Nc1cccc(C=CCO)c1	CC(=O)Nc1cccc(C=CCO)c1	-10.6	-11.3
C=C(O)Nc1cccc(C=CCO)c1	CC(=O)Nc1cccc(C=CCO)c1	-24.2	-24.8
C=C(O)OC1CCCC(CO)N1	CC(=O)OC1CCCC(CO)N1	-26.8	-27.7
C#CN1CC(=C(C)O)C=C1O	C#CN1CC(C(C)=O)CC1=O	-28.7	-28.3
C#CN1CC(C(C)=O)C=C1O	C#CN1CC(C(C)=O)CC1=O	-22.3	-22.3
C#CN1CC(C(=C)O)CC1=O	C#CN1CC(C(C)=O)CC1=O	-10.3	-11.0
C#CN1CC(=C(C)O)CC1=O	C#CN1CC(C(C)=O)CC1=O	-8.8	-8.9
CCCOC(O)=CON=O	CCCOC(=O)CON=O	-27.3	-26.8